## Calculated enthalpies of isomers of C14H30N2SSi (isolated molecules, 298.15 K, ±1.2 kJ/mol)

isomer: ΔH relative to the lowest isomer listed (kJ/mol)
C[Si](C)(C)[C@]1(S[C@@H]2CCCNC2)CCCNCC1: 0
C[Si](C)(C)[C@]1(S[C@H]2CCCNC2)CCCNCC1: 1